Computed isomers (isolated molecules, 298.15 K)

**C9H19NO2Si (±0.2 kcal/mol)**

isomer,ΔH relative to the lowest isomer listed (kcal/mol)
CC(=O)O/C=C\N(C)C[Si](C)(C)C,1.0
CC(=O)O/C=C/N(C)C[Si](C)(C)C,0.0

**C7H11N (±0.4 kcal/mol)**

isomer,ΔH relative to the lowest isomer listed (kcal/mol)
NCC#CCC1CC1,46.7
C#CC/N=C/CCC,40.2
C#CC[C@H](N)CC=C,38.2
C=CC/N=C/C1CC1,32.7
C=C/C=N/CC1CC1,30.6
C=CC/C=N/CC=C,28.5
N#CCCCC1CC1,8.1
C=CC[C@H](C)CC#N,0.0

**C9H16N3O4PS3 (±0.3 kcal/mol)**

isomer,ΔH relative to the lowest isomer listed (kcal/mol)
CP(C)/C=C/[C@](C)(c1csc(S(N)(=O)=O)n1)S(N)(=O)=O,0.8
CP(C)/C=C\[C@](C)(c1csc(S(N)(=O)=O)n1)S(N)(=O)=O,0.0

**C8H14BrNO (±0.5 kcal/mol)**

isomer,ΔH relative to the lowest isomer listed (kcal/mol)
CN(C)[C@H]1C[C@H](Br)CCC1=O,31.0
CC(C)(C)[C@H]1CC(=O)N(Br)C1,29.7
CC(=O)[C@H]1CC[C@H](Br)C[C@@H]1N,13.0
CC(C)N1CC[C@H](Br)CC1=O,8.7
CC(=O)N[C@@H]1CC[C@H](Br)CC1,0.7
CC(=O)N[C@H]1CCCC[C@H]1Br,0.0

**C10H20N6O5S (±0.3 kcal/mol)**

isomer,ΔH relative to the lowest isomer listed (kcal/mol)
CN[C@]12CN[C@](C=O)([N+](=O)[O-])[C@H](C)[C@H]1[C@@H]([C@@H](N)S(N)(=O)=O)N2,3.8
CN[C@]12CN[C@](C=O)([N+](=O)[O-])[C@@H](C)[C@H]1[C@H]([C@@H](N)S(N)(=O)=O)N2,2.4
CN[C@]12CN[C@](C=O)([N+](=O)[O-])[C@@H](C)[C@H]1[C@H]([C@H](N)S(N)(=O)=O)N2,2.4
CN[C@]12CN[C@](C=O)([N+](=O)[O-])[C@H](C)[C@H]1[C@H]([C@H](N)S(N)(=O)=O)N2,0.0

**C4H7NO4S (±0.5 kcal/mol)**

isomer,ΔH relative to the lowest isomer listed (kcal/mol)
C[S@](=O)CO/C=C/[N+](=O)[O-],105.3
C=CN(C(=O)O)S(C)(=O)=O,6.4
CS(=O)(=O)C(=O)CC(N)=O,0.0

**C5H6BrF3O (±0.2 kcal/mol)**

isomer,ΔH relative to the lowest isomer listed (kcal/mol)
FC(F)(F)O[C@H]1CC[C@H]1Br,2.1
FC(F)(F)O[C@H]1CC[C@@H]1Br,0.0

**C12H14N2O (±0.2 kcal/mol)**

isomer,ΔH relative to the lowest isomer listed (kcal/mol)
C=C[C@H](N/C=C/C(N)=O)c1ccccc1,3.4
C=C[C@H](N/C=C\C(N)=O)c1ccccc1,0.0